Calculated reaction enthalpies from bond strengths (gas phase, 298.15 K, bond dissociation enthalpies in kJ/mol, ±3 kJ/mol)

CC(C)c1ccc2c(ccc3ncccc32)c1 + ClCl -> Cl + CC(C)c1ccc2c(ccc3nc(Cl)ccc32)c1: ΔH -131.3 kJ/mol
  broken: H-C in CC(C)c1ccc2c(ccc3ncccc32)c1 446.0, Cl-Cl in ClCl 242.0
  formed: H-Cl in Cl 431.1, C-Cl in CC(C)c1ccc2c(ccc3nc(Cl)ccc32)c1 388.2

CC(C)c1ccccc1C(=O)Nc1nnns1 + ClCl -> Cl + CC(C)c1cccc(Cl)c1C(=O)Nc1nnns1: ΔH -114.7 kJ/mol
  broken: H-C in CC(C)c1ccccc1C(=O)Nc1nnns1 465.4, Cl-Cl in ClCl 242.0
  formed: H-Cl in Cl 431.1, C-Cl in CC(C)c1cccc(Cl)c1C(=O)Nc1nnns1 391.0

CC(C)c1ccccc1OC1CCCCC1O + Cl -> CC(C)c1ccccc1OC1CCCC(Cl)C1O + [H][H]: ΔH 59.4 kJ/mol
  broken: C-H in CC(C)c1ccccc1OC1CCCCC1O 421.8, Cl-H in Cl 431.1
  formed: C-Cl in CC(C)c1ccccc1OC1CCCC(Cl)C1O 358.1, H-H in [H][H] 435.4